Computed enthalpies of isomers of C9H13Cl (isolated molecules, 298.15 K, ±1.9 kJ/mol)

{"isomer": "C#C[C@@H]1CCC[C@@H](C)[C@H]1Cl", "delta_h_relative_to_the_lowest_isomer_listed_kj_per_mol": 0.0}
{"isomer": "C=CC[C@@H](Cl)CCC#CC", "delta_h_relative_to_the_lowest_isomer_listed_kj_per_mol": 74.0}
{"isomer": "CC#CC[C@@H](Cl)C1CCC1", "delta_h_relative_to_the_lowest_isomer_listed_kj_per_mol": 91.1}
{"isomer": "C#CCC[C@@H](Cl)C1CCC1", "delta_h_relative_to_the_lowest_isomer_listed_kj_per_mol": 101.9}
{"isomer": "CC#C[C@@H](Cl)CC1CCC1", "delta_h_relative_to_the_lowest_isomer_listed_kj_per_mol": 106.1}